**Vibrations, calculated (isolated molecules, harmonic)**

**CN(C)COC(=O)[C@H](O)C=O, C6H11NO4**

Harmonic vibrations (cm^-1): 23, 38, 69, 75, 110, 168, 202, 230, 238, 247, 332, 362, 379, 417, 451, 454, 533, 560, 709, 743, 829, 863, 936, 1025, 1041, 1070, 1078, 1123, 1127, 1150, 1193, 1232, 1236, 1297, 1313, 1364, 1369, 1392, 1410, 1441, 1448, 1473, 1490, 1504, 1511, 1516, 1534, 1768, 1789, 2954, 3001, 3004, 3068, 3088, 3090, 3091, 3128, 3131, 3156, 3716
Zero-point energy: 4.853 eV
Entropy at 298.15 K (vibrations below 60 cm^-1 counted as 60): 464.5 J/(mol K)
Rotational constants (GHz): 1.813, 0.644, 0.535

**CN(C)COC(=O)[C@H](O)Cl, C5H10ClNO3**

Harmonic vibrations (cm^-1): 10, 53, 80, 100, 166, 204, 227, 241, 246, 313, 340, 398, 449, 456, 508, 560, 641, 759, 813, 831, 875, 970, 1044, 1078, 1122, 1126, 1147, 1191, 1230, 1248, 1289, 1340, 1366, 1371, 1417, 1448, 1472, 1484, 1490, 1503, 1512, 1515, 1533, 1782, 2999, 3002, 3089, 3091, 3092, 3130, 3133, 3156, 3160, 3713
Zero-point energy: 4.371 eV
Entropy at 298.15 K (vibrations below 60 cm^-1 counted as 60): 445.0 J/(mol K)
Rotational constants (GHz): 1.970, 0.602, 0.525

**COC(=O)[C@H](O)C(=O)OCBr, C5H7BrO5**

Harmonic vibrations (cm^-1): 24, 30, 48, 77, 110, 147, 174, 200, 248, 285, 304, 330, 372, 432, 495, 587, 665, 707, 769, 819, 866, 924, 986, 1045, 1068, 1144, 1186, 1206, 1222, 1270, 1289, 1326, 1328, 1348, 1446, 1480, 1482, 1498, 1506, 1809, 1823, 3069, 3107, 3134, 3154, 3189, 3225, 3768
Zero-point energy: 3.516 eV
Entropy at 298.15 K (vibrations below 60 cm^-1 counted as 60): 470.9 J/(mol K)
Rotational constants (GHz): 1.163, 0.495, 0.410

**COC(=O)[C@H](O)C(=O)OCC#N, C6H7NO5**

Harmonic vibrations (cm^-1): 27, 31, 60, 65, 112, 135, 175, 196, 224, 274, 313, 342, 354, 400, 426, 479, 555, 618, 711, 781, 829, 852, 930, 941, 1021, 1048, 1082, 1154, 1186, 1220, 1241, 1264, 1308, 1335, 1351, 1405, 1446, 1478, 1485, 1499, 1505, 1802, 1827, 2303, 3074, 3084, 3100, 3161, 3164, 3197, 3727
Zero-point energy: 3.738 eV
Entropy at 298.15 K (vibrations below 60 cm^-1 counted as 60): 472.2 J/(mol K)
Rotational constants (GHz): 1.201, 0.774, 0.573

**COC(=O)[C@H](O)C(=O)OCCl, C5H7ClO5**

Harmonic vibrations (cm^-1): 30, 34, 65, 80, 112, 142, 182, 194, 245, 320, 343, 394, 409, 438, 479, 601, 712, 752, 779, 826, 851, 942, 1022, 1029, 1081, 1149, 1186, 1220, 1237, 1257, 1297, 1332, 1345, 1378, 1447, 1484, 1487, 1499, 1506, 1801, 1832, 3072, 3093, 3127, 3159, 3194, 3211, 3733
Zero-point energy: 3.540 eV
Entropy at 298.15 K (vibrations below 60 cm^-1 counted as 60): 460.5 J/(mol K)
Rotational constants (GHz): 1.227, 0.702, 0.544

**COC(=O)[C@H](O)C(=O)OCN, C5H9NO5**

Harmonic vibrations (cm^-1): 28, 42, 72, 80, 132, 144, 154, 190, 242, 317, 330, 369, 390, 400, 447, 488, 600, 730, 767, 793, 846, 869, 910, 934, 979, 1071, 1147, 1186, 1205, 1220, 1244, 1260, 1280, 1338, 1348, 1391, 1421, 1457, 1480, 1497, 1508, 1518, 1682, 1785, 1808, 3067, 3086, 3100, 3150, 3163, 3185, 3546, 3637, 3729
Zero-point energy: 4.263 eV
Entropy at 298.15 K (vibrations below 60 cm^-1 counted as 60): 462.1 J/(mol K)
Rotational constants (GHz): 1.475, 0.739, 0.601